**Computed enthalpies of homolysis (isolated molecules, 298.15 K, some bonds left out, ±0.5 kcal/mol)**

N#Cc1cc(C2CC2)ccc1CN

| bond | radicals formed | enthalpy of homolysis (kcal/mol) |
| --- | --- | --- |
| C-N | [CH2]c1ccc(C2CC2)cc1C#N + [NH2] | 72.7 |
| C-H | N#Cc1cc(C2CC2)ccc1[CH]N + [H] | 79.0 |
| C-H | N#Cc1cc([C]2CC2)ccc1CN + [H] | 97.8 |
| C-C | N#Cc1[c]ccc(C2CC2)c1 + [CH2]N | 98.5 |
| N-H | N#Cc1cc(C2CC2)ccc1C[NH] + [H] | 101.3 |
| C-H | N#Cc1cc(C2[CH]C2)ccc1CN + [H] | 109.1 |
| C-H | N#Cc1cc(C2CC2)[c]cc1CN + [H] | 112.9 |
| C-H | N#Cc1cc(C2CC2)c[c]c1CN + [H] | 113.0 |
| C-H | N#Cc1[c]c(C2CC2)ccc1CN + [H] | 113.6 |
| C-C | N#Cc1c[c]ccc1CN + [CH]1CC1 | 113.9 |
| C-C | [C]#N + NCc1[c]cc(C2CC2)cc1 | 134.9 |

CSCNc1cccc(S)c1

| bond | radicals formed | enthalpy of homolysis (kcal/mol) |
| --- | --- | --- |
| C-S | C[S] + [CH2]Nc1cccc(S)c1 | 64.4 |
| C-N | [CH2]SC + [NH]c1cccc(S)c1 | 66.1 |
| C-S | [CH3] + [S]CNc1cccc(S)c1 | 73.5 |
| S-H | CSCNc1cccc([S])c1 + [H] | 80.1 |
| C-S | CSCNc1c[c]ccc1 + [SH] | 87.5 |
| C-H | CS[CH]Nc1cccc(S)c1 + [H] | 87.7 |
| N-H | CSC[N]c1cccc(S)c1 + [H] | 88.7 |
| C-H | [CH2]SCNc1cccc(S)c1 + [H] | 94.4 |
| C-N | CSC[NH] + Sc1c[c]ccc1 | 100.2 |
| C-H | CSCNc1c[c]cc(S)c1 + [H] | 112.4 |
| C-H | CSCNc1[c]c(S)ccc1 + [H] | 112.5 |
| C-H | CSCNc1[c]ccc(S)c1 + [H] | 113.0 |
| C-H | CSCNc1cc[c]c(S)c1 + [H] | 114.0 |

C=C(C)COCOCCF

| bond | radicals formed | enthalpy of homolysis (kcal/mol) |
| --- | --- | --- |
| C-O | [CH2]C(=C)C + [O]COCCF | 72.2 |
| C-H | C=C(C)[CH]OCOCCF + [H] | 84.0 |
| C-O | C=C(C)COC[O] + [CH2]CF | 85.2 |
| C-H | [CH2]C(=C)COCOCCF + [H] | 89.1 |
| C-C | [CH2]OCOCC(=C)C + [CH2]F | 89.4 |
| C-O | C=C(C)C[O] + [CH2]OCCF | 89.6 |
| C-O | [CH2]OCC(=C)C + [O]CCF | 89.6 |
| C-H | C=C(C)COCO[CH]CF + [H] | 94.5 |
| C-C | C=[C]C + [CH2]OCOCCF | 96.2 |
| C-H | C=C(C)CO[CH]OCCF + [H] | 98.3 |
| C-H | C=C(C)COCOC[CH]F + [H] | 100.0 |
| C-C | C=[C]COCOCCF + [CH3] | 101.0 |
| C-H | [CH]=C(C)COCOCCF + [H] | 112.5 |
| C-F | [CH2]COCOCC(=C)C + [F] | 112.7 |

CN(C)c1ccc(Cl)c(F)n1

| bond | radicals formed | enthalpy of homolysis (kcal/mol) |
| --- | --- | --- |
| C-N | [CH3] + C[N]c1ccc(Cl)c(F)n1 | 73.6 |
| C-H | [CH2]N(C)c1ccc(Cl)c(F)n1 + [H] | 90.9 |
| C-Cl | CN(C)c1cc[c]c(F)n1 + [Cl] | 97.1 |
| C-N | C[N]C + Fc1n[c]ccc1Cl | 99.0 |
| C-H | CN(C)c1[c]cc(Cl)c(F)n1 + [H] | 112.9 |
| C-H | CN(C)c1c[c]c(Cl)c(F)n1 + [H] | 114.2 |
| C-F | CN(C)c1ccc(Cl)[c]n1 + [F] | 125.3 |

COOC(C)CCN

| bond | radicals formed | enthalpy of homolysis (kcal/mol) |
| --- | --- | --- |
| O-O | C[O] + CC([O])CCN | 38.4 |
| C-O | [CH3] + CC(CCN)O[O] | 65.7 |
| C-O | CO[O] + C[CH]CCN | 70.0 |
| C-C | [CH2]C(C)OOC + [CH2]N | 83.2 |
| C-N | [CH2]CC(C)OOC + [NH2] | 85.5 |
| C-H | COOC(C)C[CH]N + [H] | 90.6 |
| N-H | COOC(C)CC[NH] + [H] | 100.0 |
| C-H | COOC(C)[CH]CN + [H] | 100.1 |
| C-H | [CH2]C(CCN)OOC + [H] | 103.0 |

CS(=O)(=O)CCF

| bond | radicals formed | enthalpy of homolysis (kcal/mol) |
| --- | --- | --- |
| C-S | C[S](=O)=O + [CH2]CF | 72.2 |
| C-S | [CH3] + O=[S](=O)CCF | 73.1 |
| C-C | [CH2]S(C)(=O)=O + [CH2]F | 94.4 |
| C-H | CS(=O)(=O)C[CH]F + [H] | 98.9 |
| C-H | CS(=O)(=O)[CH]CF + [H] | 103.2 |
| C-H | [CH2]S(=O)(=O)CCF + [H] | 105.1 |
| C-F | [CH2]CS(C)(=O)=O + [F] | 111.4 |

COC=NOC(=O)CCCO

| bond | radicals formed | enthalpy of homolysis (kcal/mol) |
| --- | --- | --- |
| N-O | COC=[N] + [O]C(=O)CCCO | 53.9 |
| C-O | [CH3] + [O]C=NOC(=O)CCCO | 68.5 |
| C-O | COC=N[O] + O=[C]CCCO | 80.5 |
| C-C | [CH2]C(=O)ON=COC + [CH2]CO | 87.7 |
| C-C | [CH2]CC(=O)ON=COC + [CH2]O | 88.1 |
| C-H | COC=NOC(=O)CC[CH]O + [H] | 92.8 |
| C-C | COC=NO[C]=O + [CH2]CCO | 93.0 |
| C-H | COC=NOC(=O)[CH]CCO + [H] | 94.1 |
| C-O | [CH2]CCC(=O)ON=COC + [OH] | 95.6 |
| C-H | COC=NOC(=O)C[CH]CO + [H] | 99.3 |
| C-O | C[O] + [CH]=NOC(=O)CCCO | 100.1 |
| C-H | [CH2]OC=NOC(=O)CCCO + [H] | 100.3 |
| O-H | COC=NOC(=O)CCC[O] + [H] | 106.3 |
| C-H | CO[C]=NOC(=O)CCCO + [H] | 108.3 |

CC(C)(C)CC(N=O)c1ccc(F)cc1

| bond | radicals formed | enthalpy of homolysis (kcal/mol) |
| --- | --- | --- |
| C-N | CC(C)(C)C[CH]c1ccc(F)cc1 + [N]=O | 26.7 |
| C-C | [CH2]C(C)(C)C + O=N[CH]c1ccc(F)cc1 | 56.4 |
| C-H | CC(C)(C)C[C](N=O)c1ccc(F)cc1 + [H] | 64.0 |
| C-C | CC(C)(C)C[CH]N=O + Fc1cc[c]cc1 | 70.6 |
| C-C | [CH3] + C[C](C)CC(N=O)c1ccc(F)cc1 | 84.8 |
| C-H | CC(C)(C)[CH]C(N=O)c1ccc(F)cc1 + [H] | 99.0 |
| C-H | [CH2]C(C)(C)CC(N=O)c1ccc(F)cc1 + [H] | 101.6 |
| C-H | CC(C)(C)CC(N=O)c1[c]cc(F)cc1 + [H] | 113.2 |
| C-H | CC(C)(C)CC(N=O)c1c[c]c(F)cc1 + [H] | 115.3 |
| C-F | CC(C)(C)CC(N=O)c1cc[c]cc1 + [F] | 126.5 |